## Computed electron affinities of radicals (gas phase, 298.15 K, from a machine-learned potential, ±0.5 kcal/mol)

radical,anion,electron affinity (kcal/mol)
N#C[C]1CCCNC1,N#C[C-]1CCCNC1,33.0
N#CC1CCC[N]C1,N#CC1CCC[N-]C1,32.8